Calculated electron affinities of radicals (isolated molecules, 298.15 K, from a machine-learned potential, ±0.02 eV)

radical            anion               electron affinity (eV)
[NH]CC#CCCN        [NH-]CC#CCCN        1.120
[NH]CCC#CCN        [NH-]CCC#CCN        0.974
[O]c1cnc(Cl)nc1    [O-]c1cnc(Cl)nc1    3.150
N#CN1CC[N]CC1      N#CN1CC[N-]CC1      1.459
C=C([O])CC(C)(C)C  C=C([O-])CC(C)(C)C  1.912
NC[N]C(=O)NB(O)O   NC[N-]C(=O)NB(O)O   3.233
NCNC(=O)[N]B(O)O   NCNC(=O)[N-]B(O)O   3.428
NCNC(=O)NB([O])O   NCNC(=O)NB([O-])O   4.054
[CH2]C(=O)C(O)Br   [CH2-]C(=O)C(O)Br   2.755
CC(=O)[C](O)Br     CC(=O)[C-](O)Br     1.698
COC=CCC[NH]        COC=CCC[NH-]        0.839